Reaction enthalpies from bond strengths (computed, gas phase, 298.15 K, bond dissociation enthalpies in kJ/mol, machine-learned potential, ±2 kJ/mol):

C=CNC(=S)NC(C)C + CCl (chloromethane) → CC(C)C (isobutane) + C=CNC(=S)NCl
Broken: C-N in C=CNC(=S)NC(C)C 334.4, C-Cl in CCl (chloromethane) 349.7
Formed: C-C in CC(C)C (isobutane) 369.2, N-Cl in C=CNC(=S)NCl 215.5
ΔH = 684.1 - 584.7 = 99.4 kJ/mol

CC(=O)c1cn[nH]n1 + Cl (hydrogen chloride) → CC(=O)Cl (acetyl chloride) + c1cn[nH]n1
Broken: C-C in CC(=O)c1cn[nH]n1 440.6, Cl-H in Cl (hydrogen chloride) 431.1
Formed: C-Cl in CC(=O)Cl (acetyl chloride) 352.4, C-H in c1cn[nH]n1 501.9
ΔH = 871.7 - 854.3 = 17.4 kJ/mol